Electron affinities of radicals (computed, isolated molecules, 298.15 K, ±1.9 kJ/mol)

| radical | anion | electron affinity (kJ/mol) |
| --- | --- | --- |
| [S]C(Cl)Cl | [S-]C(Cl)Cl | 306 |
| [C]#CC(=C=O)CC=C | [C-]#CC(=C=O)CC=C | 273 |
| [C]#CC(=C=O)CCO | [C-]#CC(=C=O)CCO | 294 |
| C#CC(=C=O)CC[O] | C#CC(=C=O)CC[O-] | 209 |